Calculated positions (Å), a relaxed molecule. Atoms in the order of the SMILES, hydrogens last

atom x y z
N1 0.624 -1.064 -2.102
C2 0.397 -0.743 -0.817
O3 0.248 -1.591 0.051
C4 0.308 0.750 -0.542
O5 0.491 1.056 0.828
S6 -0.741 0.819 1.823
O7 -1.916 0.772 1.024
O8 -0.591 1.748 2.868
O9 -0.409 -0.581 2.388
H10 0.612 -2.033 -2.366
H11 0.741 -0.364 -2.810
H12 -0.662 1.108 -0.888
H13 1.101 1.279 -1.067
H14 -0.200 -1.159 1.609

Bonds of each atom but hydrogen, with their lengths:
N1: C2 1.344, H10 1.004, H11 1.002
C2: N1 1.344, O3 1.223, C4 1.521
O3: C2 1.223
C4: C2 1.521, O5 1.416, H12 1.090, H13 1.088
O5: C4 1.416, S6 1.601
S6: O5 1.601, O7 1.422, O8 1.406, O9 1.546
O7: S6 1.422
O8: S6 1.406
O9: S6 1.546, H14 0.992

Double bonds: C2=O3, S6=O7, S6=O8

SMILES: NC(=O)COS(=O)(=O)O